## Conformers (computed, isolated molecules, atoms numbered as in the SMILES, hydrogens last, ±0.004 eV)

### CC(=O)CC=C=CC1CC1

conformer	shape	relative energy (eV)
1	C1-C2-C4-C5 -84°; C2-C4-C5-C6 105°; C6-C7-C8-C9 -14°	0.000
2	C1-C2-C4-C5 82°; C2-C4-C5-C6 -111°; C6-C7-C8-C9 147°	0.005
3	C1-C2-C4-C5 -84°; C2-C4-C5-C6 111°; C6-C7-C8-C9 9°	0.017
4	C1-C2-C4-C5 85°; C2-C4-C5-C6 -110°; C6-C7-C8-C9 8°	0.019
5	C1-C2-C4-C5 -40°; C2-C4-C5-C6 -110°; C6-C7-C8-C9 10°	0.051

### CC(=O)CC=C=CCC(C)(C)C

conformer	shape	relative energy (eV)
1	C1-C2-C4-C5 78°; C2-C4-C5-C6 -112°; C6-C7-C8-C9 -110°; C7-C8-C9-C10 -177°	0.000
2	C1-C2-C4-C5 82°; C2-C4-C5-C6 -110°; C6-C7-C8-C9 110°; C7-C8-C9-C10 178°	0.014
3	C1-C2-C4-C5 -79°; C2-C4-C5-C6 108°; C6-C7-C8-C9 -110°; C7-C8-C9-C10 62°	0.014
4	C1-C2-C4-C5 -169°; C2-C4-C5-C6 130°; C6-C7-C8-C9 109°; C7-C8-C9-C10 178°	0.015
5	C1-C2-C4-C5 169°; C2-C4-C5-C6 -132°; C6-C7-C8-C9 -109°; C7-C8-C9-C10 -177°	0.026

### CC(=O)CC=C=CCC(C)=O

conformer	shape	relative energy (eV)
1	C1-C2-C4-C5 173°; C2-C4-C5-C6 -125°; C6-C7-C8-C9 -125°; C7-C8-C9-C10 172°	0.000
2	C1-C2-C4-C5 83°; C2-C4-C5-C6 -110°; C6-C7-C8-C9 127°; C7-C8-C9-C10 -173°	0.004
3	C1-C2-C4-C5 167°; C2-C4-C5-C6 -129°; C6-C7-C8-C9 129°; C7-C8-C9-C10 -171°	0.009
4	C1-C2-C4-C5 83°; C2-C4-C5-C6 -114°; C6-C7-C8-C9 -132°; C7-C8-C9-C10 166°	0.013

### CC(=O)CC=C=CCC1CC1

conformer	shape	relative energy (eV)
1	C1-C2-C4-C5 -80°; C2-C4-C5-C6 111°; C6-C7-C8-C9 -118°; C7-C8-C9-C10 -83°	0.000
2	C1-C2-C4-C5 -82°; C2-C4-C5-C6 114°; C6-C7-C8-C9 -2°; C7-C8-C9-C10 153°	0.000
3	C1-C2-C4-C5 167°; C2-C4-C5-C6 -133°; C6-C7-C8-C9 -120°; C7-C8-C9-C10 -153°	0.004
4	C1-C2-C4-C5 -169°; C2-C4-C5-C6 131°; C6-C7-C8-C9 115°; C7-C8-C9-C10 -152°	0.008

### CC(=O)CC=C=CCN(C)C

conformer	shape	relative energy (eV)
1	C1-C2-C4-C5 79°; C2-C4-C5-C6 6°; C6-C7-C8-N9 -127°; C7-C8-N9-C10 -170°	0.000
2	C1-C2-C4-C5 -167°; C2-C4-C5-C6 131°; C6-C7-C8-N9 126°; C7-C8-N9-C10 172°	0.005
3	C1-C2-C4-C5 -166°; C2-C4-C5-C6 132°; C6-C7-C8-N9 -123°; C7-C8-N9-C10 68°	0.008
4	C1-C2-C4-C5 -171°; C2-C4-C5-C6 131°; C6-C7-C8-N9 -113°; C7-C8-N9-C10 -63°	0.049
5	C1-C2-C4-C5 -68°; C2-C4-C5-C6 -106°; C6-C7-C8-N9 -129°; C7-C8-N9-C10 68°	0.052

### CC(=O)CC=C=CCOc1ccccc1

conformer	shape	relative energy (eV)
1	C1-C2-C4-C5 -78°; C2-C4-C5-C6 4°; C6-C7-C8-O9 139°; C7-C8-O9-C10 -73°; C8-O9-C10-C11 -8°	0.000
2	C1-C2-C4-C5 -77°; C2-C4-C5-C6 -110°; C6-C7-C8-O9 -123°; C7-C8-O9-C10 73°; C8-O9-C10-C11 -172°	0.008
3	C1-C2-C4-C5 167°; C2-C4-C5-C6 -131°; C6-C7-C8-O9 -122°; C7-C8-O9-C10 -179°; C8-O9-C10-C11 180°	0.044
4	C1-C2-C4-C5 168°; C2-C4-C5-C6 -132°; C6-C7-C8-O9 -124°; C7-C8-O9-C10 -177°; C8-O9-C10-C11 178°	0.044
5	C1-C2-C4-C5 172°; C2-C4-C5-C6 -129°; C6-C7-C8-O9 -122°; C7-C8-O9-C10 -179°; C8-O9-C10-C11 179°	0.044